Computed geometry (isolated molecules, Å, at the energy minimum):

CC(C)(C)CS(=O)(=O)NCC(N)=O, C7H16N2O3S

29
C7H16N2O3S
C -0.74 -0.48 -2.30
C -0.29 -1.52 -1.28
C -1.50 -2.27 -0.73
C 0.64 -2.52 -1.98
C 0.54 -0.88 -0.16
S -0.33 0.08 1.05
O -1.10 1.08 0.37
O -0.97 -0.80 1.99
N 0.88 0.80 1.87
C 1.44 2.08 1.47
C 0.82 3.32 2.11
N -0.53 3.35 2.15
O 1.53 4.20 2.55
H -1.26 -0.97 -3.12
H 0.12 0.05 -2.72
H -1.41 0.26 -1.86
H -1.99 -2.81 -1.55
H -1.21 -2.99 0.03
H -2.23 -1.59 -0.29
H 0.13 -2.98 -2.82
H 0.96 -3.30 -1.29
H 1.54 -2.02 -2.36
H 1.06 -1.64 0.43
H 1.29 -0.20 -0.59
H 0.84 0.59 2.86
H 2.50 2.10 1.71
H 1.34 2.17 0.38
H -0.96 4.19 2.50
H -1.08 2.70 1.61

Rotational constants (GHz): 1.571, 0.360, 0.348

COC(=O)COC(=O)/C=C/[Si](C)(C)C, C9H16O4Si

30
C9H16O4Si
C 2.82 1.50 5.01
O 1.99 0.37 4.70
C 1.88 0.12 3.39
O 2.41 0.74 2.52
C 1.00 -1.10 3.18
O 0.75 -1.31 1.81
C -0.12 -0.42 1.27
O -0.68 0.42 1.91
C -0.26 -0.66 -0.19
C -1.07 0.11 -0.93
Si -1.31 -0.07 -2.77
C -0.26 -1.48 -3.39
C -0.79 1.53 -3.59
C -3.11 -0.40 -3.11
H 2.41 2.40 4.56
H 3.83 1.34 4.64
H 2.81 1.58 6.09
H 1.53 -1.98 3.54
H 0.08 -0.97 3.74
H 0.32 -1.47 -0.60
H -1.60 0.90 -0.39
H -0.38 -1.61 -4.47
H -0.54 -2.42 -2.91
H 0.80 -1.31 -3.19
H 0.26 1.75 -3.39
H -0.93 1.48 -4.67
H -1.38 2.37 -3.22
H -3.74 0.40 -2.71
H -3.30 -0.46 -4.18
H -3.44 -1.33 -2.66

Rotational constants (GHz): 1.551, 0.200, 0.196

COC(=O)COC(=O)/C=C\[Si](C)(C)C, C9H16O4Si

30
C9H16O4Si
C 3.08 0.03 3.94
O 3.34 0.52 2.61
C 2.82 -0.23 1.64
O 2.21 -1.25 1.81
C 3.17 0.37 0.29
O 2.52 -0.32 -0.75
C 1.18 -0.10 -0.81
O 0.62 0.67 -0.08
C 0.56 -0.91 -1.88
C -0.76 -0.91 -2.10
Si -2.15 0.02 -1.21
C -2.01 1.86 -1.42
C -2.27 -0.49 0.58
C -3.70 -0.56 -2.09
H 3.51 -0.96 4.06
H 3.56 0.74 4.61
H 2.01 -0.01 4.12
H 2.90 1.42 0.30
H 4.23 0.26 0.12
H 1.24 -1.52 -2.46
H -1.09 -1.55 -2.91
H -2.90 2.35 -1.01
H -1.13 2.25 -0.91
H -1.94 2.13 -2.48
H -3.13 -0.01 1.05
H -2.41 -1.57 0.66
H -1.38 -0.22 1.14
H -3.82 -1.64 -2.02
H -4.59 -0.10 -1.65
H -3.68 -0.29 -3.15

Rotational constants (GHz): 1.200, 0.283, 0.261

C=Cc1ncccc1NC(C)=O, C9H10N2O

22
C9H10N2O
C -0.75 -0.74 -3.23
C -0.77 -0.55 -1.90
C 0.02 0.49 -1.22
N 0.47 1.50 -1.97
C 1.17 2.46 -1.39
C 1.46 2.48 -0.03
C 1.02 1.43 0.76
C 0.30 0.41 0.16
N -0.12 -0.73 0.87
C -0.34 -0.83 2.22
C -0.86 -2.17 2.67
O -0.17 0.09 3.00
H -1.37 -1.49 -3.69
H -0.11 -0.14 -3.85
H -1.44 -1.15 -1.30
H 1.51 3.26 -2.04
H 2.02 3.30 0.40
H 1.23 1.40 1.82
H -0.31 -1.55 0.33
H -0.42 -2.40 3.64
H -1.94 -2.10 2.79
H -0.63 -2.97 1.97

Rotational constants (GHz): 1.442, 0.706, 0.480